Electron affinities of radicals (computed, isolated molecules, 298.15 K, ±2 kJ/mol)

radical                       anion                          electron affinity (kJ/mol)
CC(C)[C]1CC(C#N)OC1=O         CC(C)[C-]1CC(C#N)OC1=O         215
CC(C)C1C[C](C#N)OC1=O         CC(C)C1C[C-](C#N)OC1=O         169
C=CS[C](C=C)C(=O)OC           C=CS[C-](C=C)C(=O)OC           202
[CH2]C(=O)N(C)c1noc(N(C)C)n1  [CH2-]C(=O)N(C)c1noc(N(C)C)n1  179
O=C[CH]OCc1cccs1              O=C[CH-]OCc1cccs1              169